Computed conformers (gas phase, atoms numbered as in the SMILES, hydrogens last, ±0.1 kcal/mol)

CC(C)(C)c1cccc(C(=O)NCN)c1:

| conformer | shape | energy above the lowest (kcal/mol) |
| --- | --- | --- |
| 1 | C1-C2-C5-C6 -179°; C8-C9-C10-O11 158°; C9-C10-N12-C13 -177°; C10-N12-C13-N14 67°; N12-C13-N14-H31 -61° | 0.00 |
| 2 | C1-C2-C5-C6 59°; C8-C9-C10-O11 157°; C9-C10-N12-C13 -177°; C10-N12-C13-N14 -71°; N12-C13-N14-H31 62° | 0.19 |
| 3 | C1-C2-C5-C6 -3°; C8-C9-C10-O11 -23°; C9-C10-N12-C13 -177°; C10-N12-C13-N14 -71°; N12-C13-N14-H31 62° | 0.49 |
| 4 | C1-C2-C5-C6 119°; C8-C9-C10-O11 -159°; C9-C10-N12-C13 173°; C10-N12-C13-N14 -73°; N12-C13-N14-H31 -169° | 1.07 |

Cc1cccc([C@@H](C)c2ncccn2)c1:

| conformer | shape | energy above the lowest (kcal/mol) |
| --- | --- | --- |
| 1 | C5-C6-C7-C8 121°; C6-C7-C9-N10 95° | 0.00 |
| 2 | C5-C6-C7-C8 126°; C6-C7-C9-N10 100° | 0.03 |
| 3 | C5-C6-C7-C8 -55°; C6-C7-C9-N10 100° | 0.05 |

CP(C)[C@@H]1CN1c1ccc([N+](=O)[O-])cc1:

| conformer | shape | energy above the lowest (kcal/mol) |
| --- | --- | --- |
| 1 | C1-P2-C4-C5 136°; C5-N6-C7-C8 -54°; C9-C10-N11-O12 1° | 0.00 |
| 2 | C1-P2-C4-C5 153°; C5-N6-C7-C8 127°; C9-C10-N11-O12 -180° | 0.49 |
| 3 | C1-P2-C4-C5 20°; C5-N6-C7-C8 -54°; C9-C10-N11-O12 1° | 1.20 |
| 4 | C1-P2-C4-C5 -90°; C5-N6-C7-C8 -145°; C9-C10-N11-O12 0° | 1.50 |
| 5 | C1-P2-C4-C5 -109°; C5-N6-C7-C8 31°; C9-C10-N11-O12 -180° | 4.47 |

C/N=C(/CC(C)(C)C)P(C)C:

| conformer | shape | energy above the lowest (kcal/mol) |
| --- | --- | --- |
| 1 | N2-C3-C4-C5 84°; C3-C4-C5-C6 -63°; N2-C3-P9-C10 66° | 0.00 |
| 2 | N2-C3-C4-C5 4°; C3-C4-C5-C6 61°; N2-C3-P9-C10 78° | 0.50 |
| 3 | N2-C3-C4-C5 71°; C3-C4-C5-C6 -74°; N2-C3-P9-C10 -176° | 0.98 |

C/N=C(\CC(C)(C)C)P(C)C:

| conformer | shape | energy above the lowest (kcal/mol) |
| --- | --- | --- |
| 1 | N2-C3-C4-C5 -91°; C3-C4-C5-C6 58°; N2-C3-P9-C10 -16° | 0.00 |
| 2 | N2-C3-C4-C5 93°; C3-C4-C5-C6 56°; N2-C3-P9-C10 66° | 0.88 |
| 3 | N2-C3-C4-C5 85°; C3-C4-C5-C6 -119°; N2-C3-P9-C10 110° | 2.43 |
| 4 | N2-C3-C4-C5 83°; C3-C4-C5-C6 55°; N2-C3-P9-C10 -31° | 2.95 |
| 5 | N2-C3-C4-C5 -79°; C3-C4-C5-C6 -120°; N2-C3-P9-C10 128° | 3.73 |

COC(=O)[C@@H]1CN(CO)CCCN[C@H]1N(C)C:

| conformer | shape | energy above the lowest (kcal/mol) |
| --- | --- | --- |
| 1 | C1-O2-C3-O4 4°; O2-C3-C5-C6 -121°; C6-N7-C8-O9 -116°; N7-C8-O9-H26 70°; N13-C14-N15-C16 -69°; hydrogen bond O9-H···O4 1.99 Å | 0.00 |
| 2 | C1-O2-C3-O4 -3°; O2-C3-C5-C6 71°; C6-N7-C8-O9 -129°; N7-C8-O9-H26 59°; N13-C14-N15-C16 -67° | 1.88 |
| 3 | C1-O2-C3-O4 4°; O2-C3-C5-C6 -125°; C6-N7-C8-O9 -68°; N7-C8-O9-H26 176°; N13-C14-N15-C16 -67° | 2.89 |
| 4 | C1-O2-C3-O4 -4°; O2-C3-C5-C6 64°; C6-N7-C8-O9 -71°; N7-C8-O9-H26 69°; N13-C14-N15-C16 60° | 3.84 |
| 5 | C1-O2-C3-O4 4°; O2-C3-C5-C6 -121°; C6-N7-C8-O9 68°; N7-C8-O9-H26 52°; N13-C14-N15-C16 -68° | 4.11 |